## Effects of one substituent, calculated (gas phase, 298.15 K, ±2 kJ/mol)

### Bond dissociation enthalpy

substituent	molecule	product	bond dissociation enthalpy (kJ/mol)
acetamido	CC(=O)NCC(N)CN(C)C	CC(=O)NC[CH]CN(C)C + [NH2]	361
ethyl	CCCC(N)CN(C)C	CCC[CH]CN(C)C + [NH2]	362
methylthio	CSCC(N)CN(C)C	CSC[CH]CN(C)C + [NH2]	356
ethynyl	C#CCC(N)CN(C)C	C#CC[CH]CN(C)C + [NH2]	369
isopropyl	CC(C)CC(N)CN(C)C	CC(C)C[CH]CN(C)C + [NH2]	362
bromo	CN(C)CC(N)CBr	CN(C)C[CH]CBr + [NH2]	352
methoxycarbonyl	COC(=O)CC(N)CN(C)C	COC(=O)C[CH]CN(C)C + [NH2]	365
carboxy	CN(C)CC(N)CC(=O)O	CN(C)C[CH]CC(=O)O + [NH2]	363
H	CC(N)CN(C)C	C[CH]CN(C)C + [NH2]	364
fluoro	CN(C)CC(N)CF	CN(C)C[CH]CF + [NH2]	367
tert-butyl	CN(C)CC(N)CC(C)(C)C	CN(C)C[CH]CC(C)(C)C + [NH2]	353
cyclopropyl	CN(C)CC(N)CC1CC1	CN(C)C[CH]CC1CC1 + [NH2]	360
aminomethyl	CN(C)CC(N)CCN	CN(C)C[CH]CCN + [NH2]	364
methylsulfonyl	CN(C)CC(N)CS(C)(=O)=O	CN(C)C[CH]CS(C)(=O)=O + [NH2]	352
acetyl	CC(=O)CC(N)CN(C)C	CC(=O)C[CH]CN(C)C + [NH2]	367
methoxy	COCC(N)CN(C)C	COC[CH]CN(C)C + [NH2]	367
trifluoromethyl	CN(C)CC(N)CC(F)(F)F	CN(C)C[CH]CC(F)(F)F + [NH2]	362
carbamoyl	CN(C)CC(N)CC(N)=O	CN(C)C[CH]CC(N)=O + [NH2]	356
formyl	CN(C)CC(N)CC=O	CN(C)C[CH]CC=O + [NH2]	367
amino	CN(C)CC(N)CN	CN(C)C[CH]CN + [NH2]	367

### Deprotonation enthalpy

substituent	molecule	product	deprotonation enthalpy (kJ/mol)
aminomethyl	CP(C)CC(CN)CO	CP(C)CC(CN)C[O-]	1547
cyclobutyl	CP(C)CC(CO)C1CCC1	CP(C)CC(C[O-])C1CCC1	1543
H	CP(C)CCCO	CP(C)CCC[O-]	1555
allyl	C=CCC(CO)CP(C)C	C=CCC(C[O-])CP(C)C	1537
isopropyl	CC(C)C(CO)CP(C)C	CC(C)C(C[O-])CP(C)C	1541
cyclopropyl	CP(C)CC(CO)C1CC1	CP(C)CC(C[O-])C1CC1	1541
methylsulfonyl	CP(C)CC(CO)S(C)(=O)=O	CP(C)CC(C[O-])S(C)(=O)=O	1477

### Proton affinity

substituent	molecule	product	proton affinity (kJ/mol)
ethyl	CCC(N)CN(C)C	CCC([NH3+])CN(C)C	967
cyanomethyl	CN(C)CC(N)CC#N	CN(C)CC([NH3+])CC#N	932
carbamoyl	CN(C)CC(N)C(N)=O	CN(C)CC([NH3+])C(N)=O	955
H	CN(C)CCN	CN(C)CC[NH3+]	954
fluoromethyl	CN(C)CC(N)CF	CN(C)CC([NH3+])CF	950
cyano	CN(C)CC(N)C#N	CN(C)CC([NH3+])C#N	895
methoxymethyl	COCC(N)CN(C)C	COCC([NH3+])CN(C)C	982